Proton affinity by substituent (calculated, isolated molecules, 298.15 K, ±0.02 eV)

substituent: molecule, product, proton affinity (eV)
cyclopropyl: N#CCC(O)CC1CC1, N#CCC([OH2+])CC1CC1, 8.227
mercapto: N#CCC(O)CS, N#CCC([OH2+])CS, 7.964
hydroxymethyl: N#CCC(O)CCO, N#CCC([OH2+])CCO, 8.600
trifluoromethyl: N#CCC(O)CC(F)(F)F, N#CCC([OH2+])CC(F)(F)F, 7.675
hydroxy: N#CCC(O)CO, N#CCC([OH2+])CO, 8.063
bromo: N#CCC(O)CBr, N#CCC([OH2+])CBr, 7.753
fluoro: N#CCC(O)CF, N#CCC([OH2+])CF, 7.677
methyl: CCC(O)CC#N, CCC([OH2+])CC#N, 7.934
cyano: N#CCC(O)CC#N, N#CCC([OH2+])CC#N, 7.471
methoxy: COCC(O)CC#N, COCC([OH2+])CC#N, 8.197
methylthio: CSCC(O)CC#N, CSCC([OH2+])CC#N, 8.161
phenyl: N#CCC(O)Cc1ccccc1, N#CCC([OH2+])Cc1ccccc1, 8.220
ethyl: CCCC(O)CC#N, CCCC([OH2+])CC#N, 7.985
H: CC(O)CC#N, CC([OH2+])CC#N, 7.849
chloro: N#CCC(O)CCl, N#CCC([OH2+])CCl, 7.712
ethynyl: C#CCC(O)CC#N, C#CCC([OH2+])CC#N, 7.965
isopropyl: CC(C)CC(O)CC#N, CC(C)CC([OH2+])CC#N, 8.050
tert-butyl: CC(C)(C)CC(O)CC#N, CC(C)(C)CC([OH2+])CC#N, 7.994
benzyl: N#CCC(O)CCc1ccccc1, N#CCC([OH2+])CCc1ccccc1, 8.474
vinyl: C=CCC(O)CC#N, C=CCC([OH2+])CC#N, 8.062